Calculated geometry (isolated molecules, Å, at the energy minimum):

CCO[C@@H]1S[C@@H](C(C)C)N[C@]1(CC)[C@H](C)CP(C)C, C15H32NOPS:

Rotational constants (GHz): 0.339, 0.238, 0.188

51
C15H32NOPS
C 1.390 -3.638 -2.682
C 0.412 -2.519 -2.936
O 0.302 -1.755 -1.746
C -0.587 -0.676 -1.855
S 0.064 0.655 -2.898
C 1.008 1.341 -1.483
C 1.126 2.866 -1.574
C -0.201 3.600 -1.467
C 2.093 3.353 -0.500
N 0.392 0.846 -0.247
C -0.786 -0.017 -0.462
C -2.075 0.817 -0.532
C -2.431 1.611 0.718
C -0.802 -1.107 0.637
C -2.010 -2.030 0.527
C -0.666 -0.577 2.077
P 0.260 -1.775 3.132
C 0.266 -0.822 4.702
C 1.969 -1.392 2.568
H 1.494 -4.255 -3.574
H 2.367 -3.235 -2.424
H 1.048 -4.268 -1.863
H 0.751 -1.875 -3.752
H -0.576 -2.912 -3.203
H -1.535 -1.005 -2.292
H 2.021 0.939 -1.549
H 1.563 3.078 -2.555
H -0.659 3.415 -0.495
H -0.897 3.290 -2.244
H -0.040 4.674 -1.564
H 2.249 4.428 -0.581
H 3.064 2.863 -0.585
H 1.688 3.140 0.489
H 1.087 0.287 0.232
H -2.901 0.151 -0.791
H -1.968 1.503 -1.371
H -3.172 2.372 0.476
H -1.552 2.111 1.123
H -2.851 0.981 1.499
H 0.080 -1.716 0.427
H -1.919 -2.838 1.252
H -2.087 -2.476 -0.464
H -2.937 -1.495 0.739
H -1.649 -0.441 2.530
H -0.160 0.390 2.109
H 0.597 0.208 4.550
H 0.930 -1.304 5.419
H -0.736 -0.812 5.129
H 2.118 -1.755 1.551
H 2.174 -0.319 2.601
H 2.685 -1.906 3.208

Br[C@@H](CCOc1ccccc1)c1ccncc1, C14H14BrNO:

Rotational constants (GHz): 0.563, 0.199, 0.163

31
C14H14BrNO
Br -2.267 -1.358 3.622
C -1.291 -0.799 2.019
C -2.194 0.105 1.189
C -1.502 0.560 -0.080
O -1.121 -0.609 -0.789
C -0.387 -0.444 -1.926
C -0.017 -1.621 -2.579
C 0.734 -1.559 -3.741
C 1.126 -0.328 -4.264
C 0.754 0.836 -3.609
C -0.004 0.791 -2.439
C 0.009 -0.147 2.386
C 1.184 -0.554 1.763
C 2.368 0.119 2.049
N 2.451 1.146 2.895
C 1.316 1.528 3.489
C 0.085 0.924 3.272
H -1.100 -1.723 1.485
H -2.471 0.985 1.772
H -3.107 -0.435 0.941
H -0.618 1.157 0.156
H -2.180 1.165 -0.688
H -0.334 -2.567 -2.162
H 1.013 -2.475 -4.242
H 1.712 -0.281 -5.170
H 1.050 1.798 -4.004
H -0.283 1.711 -1.949
H 1.178 -1.372 1.055
H 3.292 -0.183 1.573
H 1.398 2.361 4.176
H -0.793 1.272 3.798

C(=N/[C@@H]1CCC[C@@H]2CC[C@H]21)/N1CN[C@@H]2CCC[C@H]21, C15H25N3:

Rotational constants (GHz): 0.992, 0.200, 0.182

43
C15H25N3
C -0.608 0.970 -1.209
N -0.664 -0.226 -1.639
C 0.080 -1.298 -1.002
C 0.990 -1.928 -2.077
C 1.721 -3.205 -1.637
C 0.787 -4.301 -1.097
C -0.037 -3.631 -0.025
C -1.338 -4.078 0.675
C -1.740 -2.573 0.680
C -0.816 -2.428 -0.549
N 0.020 1.490 -0.083
C -0.148 0.822 1.255
N -0.456 1.868 2.236
C 0.212 3.010 1.625
C -0.042 4.469 1.928
C 0.496 5.145 0.622
C 0.698 4.014 -0.440
C -0.148 2.910 0.163
H -1.097 1.735 -1.814
H 0.708 -0.960 -0.170
H 0.353 -2.144 -2.938
H 1.718 -1.183 -2.404
H 2.440 -2.953 -0.851
H 2.304 -3.583 -2.479
H 0.136 -4.670 -1.894
H 1.370 -5.145 -0.726
H 0.639 -3.269 0.760
H -1.263 -4.595 1.629
H -1.978 -4.644 -0.001
H -1.328 -2.081 1.562
H -2.791 -2.313 0.570
H -1.393 -2.751 -1.423
H -0.936 0.073 1.213
H 0.789 0.344 1.538
H -1.457 2.039 2.225
H 1.288 2.818 1.706
H -1.112 4.653 2.045
H 0.462 4.827 2.821
H 1.432 5.667 0.809
H -0.214 5.887 0.262
H 1.740 3.698 -0.486
H 0.391 4.325 -1.436
H -1.207 3.197 0.056

C(=N/[C@@H]1CCC[C@H]2CC[C@H]21)/N1CN[C@@H]2CCC[C@H]21, C15H25N3:

Rotational constants (GHz): 0.765, 0.268, 0.233

43
C15H25N3
C 1.075 -1.312 -1.604
N -0.081 -0.932 -1.968
C -0.822 0.079 -1.233
C -2.032 -0.533 -0.535
C -2.830 0.541 0.199
C -3.393 1.567 -0.778
C -2.331 2.115 -1.712
C -1.189 3.031 -1.213
C -0.270 2.345 -2.254
C -1.246 1.146 -2.248
N 1.833 -0.990 -0.475
C 3.194 -1.623 -0.446
N 3.339 -2.351 0.813
C 2.546 -1.487 1.670
C 2.001 -1.826 3.035
C 0.909 -0.720 3.187
C 0.653 -0.114 1.767
C 1.290 -1.169 0.874
H 1.597 -1.978 -2.292
H -0.197 0.559 -0.474
H -2.660 -1.025 -1.283
H -1.697 -1.309 0.158
H -3.643 0.086 0.768
H -2.184 1.042 0.926
H -4.166 1.080 -1.379
H -3.880 2.385 -0.241
H -2.805 2.605 -2.565
H -0.888 2.783 -0.194
H -1.335 4.107 -1.284
H -0.290 2.877 -3.204
H 0.763 2.142 -1.975
H -1.452 0.653 -3.197
H 3.336 -2.274 -1.307
H 3.945 -0.835 -0.473
H 2.871 -3.248 0.731
H 3.108 -0.549 1.753
H 1.551 -2.821 3.032
H 2.744 -1.791 3.827
H 1.239 0.054 3.877
H -0.007 -1.140 3.596
H 1.168 0.840 1.646
H -0.406 0.044 1.592
H 0.639 -2.056 0.884

CC(C)(S[C@@H]1CCNCCCN1)c1cnnc(O)c1, C13H22N4OS:

Rotational constants (GHz): 0.484, 0.266, 0.203

41
C13H22N4OS
C 1.543 0.406 -2.498
C 2.091 -0.185 -1.208
C 3.607 -0.379 -1.346
S 1.910 0.993 0.184
C 0.162 1.534 0.081
C -0.012 2.478 1.279
C -1.431 3.003 1.490
N -2.298 2.126 2.276
C -3.111 1.173 1.526
C -2.546 -0.245 1.525
C -1.068 -0.325 1.173
N -0.741 0.417 -0.043
C 1.463 -1.521 -0.861
C 1.800 -2.180 0.340
N 1.334 -3.360 0.702
N 0.475 -4.000 -0.105
C 0.127 -3.431 -1.240
O -0.742 -4.104 -2.019
C 0.593 -2.188 -1.686
H 1.789 -0.241 -3.342
H 0.462 0.522 -2.456
H 1.998 1.380 -2.672
H 3.807 -1.118 -2.122
H 4.079 0.563 -1.620
H 4.052 -0.731 -0.416
H 0.056 2.122 -0.832
H 0.317 1.996 2.201
H 0.656 3.326 1.112
H -1.883 3.246 0.516
H -1.348 3.941 2.040
H -2.905 2.702 2.837
H -4.107 1.139 1.969
H -3.252 1.523 0.494
H -3.127 -0.846 0.819
H -2.686 -0.691 2.511
H -0.784 -1.374 1.056
H -0.479 0.067 2.001
H -1.571 0.697 -0.543
H 2.464 -1.714 1.055
H -0.935 -4.925 -1.549
H 0.244 -1.797 -2.629

CN[C@@H]1c2[nH]c(Br)nc2[C@@H](C)C[C@@]1(F)C(N)=O, C10H14BrFN4O:

Rotational constants (GHz): 0.741, 0.190, 0.162

31
C10H14BrFN4O
C 0.885 -3.054 0.950
N 0.258 -1.818 1.400
C 0.557 -0.640 0.606
C 0.059 0.568 1.317
N 0.123 0.778 2.675
C -0.475 1.975 2.897
Br -0.627 2.663 4.620
N -0.907 2.549 1.809
C -0.573 1.659 0.803
C -0.876 1.828 -0.646
C -0.592 3.241 -1.136
C -0.038 0.805 -1.421
C -0.046 -0.598 -0.817
F -1.378 -1.033 -0.733
C 0.714 -1.522 -1.763
N -0.053 -2.337 -2.518
O 1.926 -1.458 -1.840
H 1.961 -2.900 0.878
H 0.700 -3.830 1.689
H 0.531 -3.415 -0.020
H -0.747 -1.930 1.456
H 1.642 -0.600 0.473
H 0.470 0.131 3.360
H -1.935 1.609 -0.810
H 0.461 3.489 -0.994
H -0.829 3.336 -2.196
H -1.185 3.962 -0.579
H -0.388 0.740 -2.453
H 1.004 1.130 -1.450
H 0.400 -2.946 -3.174
H -1.044 -2.379 -2.383